# Geometry, computed (gas phase, Å, at the energy minimum)

34
C15H13FN4O
C -3.06 0.75 -0.66
C 3.28 0.46 1.61
C -0.20 0.85 0.74
H 2.90 0.84 2.55
C -0.68 -0.57 3.04
C 1.37 -0.78 -1.37
C -2.59 1.55 0.51
H 1.40 -1.12 2.95
C 3.09 -1.07 -2.97
H 3.88 -0.44 1.78
C -1.72 0.12 2.42
C 0.59 -0.56 2.48
C 0.86 0.14 1.31
N -3.49 -0.29 -2.59
N 2.14 0.18 0.74
C 1.74 -1.19 -2.62
C -4.02 -0.92 -1.61
F 0.03 1.58 -0.37
H -3.43 1.73 1.19
H -2.24 2.51 0.14
O -3.81 -0.37 -0.39
N 3.66 -0.21 -0.92
C -2.86 0.80 -1.99
H 3.46 -1.37 -3.94
H -2.31 1.53 -2.56
C 2.38 -0.26 -0.54
N 4.01 -0.61 -2.14
H 3.93 1.20 1.15
H -0.86 -1.12 3.95
H -2.71 0.10 2.84
H 0.34 -0.86 -1.04
C -1.49 0.84 1.25
H -4.61 -1.82 -1.63
H 1.02 -1.59 -3.32

Structure: CN(c1cccnn1)c1cccc(Cc2cnco2)c1F

21
C8H8ClN3O
C -0.67 1.19 -2.05
H -0.39 -3.30 -0.69
C 0.82 -0.30 1.77
H -0.08 -2.14 1.21
C 0.10 -1.12 0.92
N 1.68 2.08 1.91
H -1.76 1.15 -2.08
H -0.35 2.22 -2.20
H -1.88 -3.18 -1.65
H 2.17 2.16 2.79
H -0.30 0.57 -2.87
C -0.17 0.68 -0.74
C -0.38 -0.63 -0.32
H -1.92 -2.82 0.09
C 0.56 1.48 0.15
C 1.04 1.01 1.37
Cl 1.42 -0.87 3.28
O -1.09 -1.40 -1.19
N 1.60 3.14 1.08
N 0.94 2.81 0.03
C -1.32 -2.75 -0.82

Structure: COc1cc(Cl)c2[nH]nnc2c1C

26
C9H11F3N2O
N 0.98 -1.12 1.20
C 0.22 -0.43 0.35
H -1.22 0.26 -1.93
H -2.20 -1.16 1.41
H 0.34 -1.75 -2.02
H 0.34 -2.91 -0.68
F -0.43 3.53 -0.10
H 2.60 -1.02 2.47
N 0.39 0.87 0.05
C -1.75 -1.88 0.73
C 1.39 1.48 0.64
H -2.55 -2.44 0.25
C -1.79 -0.24 -1.15
O 1.62 2.81 0.38
H -2.59 -0.82 -1.61
F 1.30 4.72 -0.54
F 0.87 2.98 -1.72
C 1.98 -0.46 1.78
C -0.91 -1.18 -0.33
C 0.83 3.48 -0.50
H -2.23 0.53 -0.52
H -1.06 -2.79 -1.76
C 2.25 0.88 1.54
C -0.28 -2.22 -1.26
H -1.14 -2.57 1.31
H 3.05 1.42 2.01

Structure: CC(C)(C)c1nccc(OC(F)(F)F)n1